Relaxed molecules: computed positions (Å); atoms in the order of the SMILES, hydrogens last

| atom | x (Å) | y (Å) | z (Å) |
| --- | --- | --- | --- |
| C1 | -1.423 | -1.996 | 0.374 |
| C2 | -0.505 | -1.236 | -0.584 |
| C3 | 0.619 | -2.158 | -1.056 |
| C4 | -1.316 | -0.785 | -1.796 |
| C5 | 0.125 | -0.087 | 0.185 |
| C6 | 0.693 | 1.124 | -0.491 |
| C7 | 1.908 | 1.750 | 0.041 |
| C8 | 1.978 | 2.208 | 1.306 |
| C9 | 0.794 | 2.295 | 2.143 |
| C10 | -0.416 | 1.921 | 1.685 |
| C11 | -0.577 | 1.217 | 0.407 |
| H12 | -2.225 | -1.349 | 0.733 |
| H13 | -1.873 | -2.857 | -0.123 |
| H14 | -0.865 | -2.356 | 1.240 |
| H15 | 1.297 | -1.628 | -1.726 |
| H16 | 0.217 | -3.022 | -1.588 |
| H17 | 1.201 | -2.523 | -0.208 |
| H18 | -1.738 | -1.660 | -2.291 |
| H19 | -0.701 | -0.261 | -2.526 |
| H20 | -2.147 | -0.138 | -1.514 |
| H21 | 0.706 | -0.419 | 1.040 |
| H22 | 0.539 | 1.196 | -1.559 |
| H23 | 2.758 | 1.855 | -0.621 |
| H24 | 2.902 | 2.632 | 1.674 |
| H25 | 0.878 | 2.780 | 3.105 |
| H26 | -1.307 | 2.151 | 2.252 |
| H27 | -1.523 | 1.348 | -0.102 |

Bonds of each atom but hydrogen, with their lengths:
C1: C2 1.529, H12 1.091, H13 1.091, H14 1.091
C2: C1 1.529, C3 1.528, C4 1.526, C5 1.519
C3: C2 1.528, H15 1.091, H16 1.091, H17 1.091
C4: C2 1.526, H18 1.090, H19 1.089, H20 1.090
C5: C2 1.519, C6 1.499, C11 1.497, H21 1.086
C6: C5 1.499, C7 1.467, C11 1.558, H22 1.081
C7: C6 1.467, C8 1.347, H23 1.082
C8: C7 1.347, C9 1.453, H24 1.081
C9: C8 1.453, C10 1.347, H25 1.081
C10: C9 1.347, C11 1.468, H26 1.081
C11: C5 1.497, C6 1.558, C10 1.468, H27 1.082

Double bonds: C7=C8, C9=C10

SMILES: CC(C)(C)[C@H]1[C@@H]2C=CC=C[C@@H]21

| atom | x (Å) | y (Å) | z (Å) |
| --- | --- | --- | --- |
| N1 | -0.326 | 0.580 | 2.116 |
| C2 | 0.482 | 0.443 | 0.911 |
| C3 | 1.779 | -0.255 | 1.254 |
| Cl4 | 2.784 | 0.738 | 2.356 |
| C5 | -0.275 | -0.383 | -0.106 |
| C6 | 0.292 | -0.510 | -1.538 |
| C7 | -1.157 | -0.426 | -2.067 |
| C8 | -1.560 | 0.221 | -0.723 |
| H9 | 0.163 | 1.147 | 2.798 |
| H10 | -1.191 | 1.056 | 1.899 |
| H11 | 0.732 | 1.410 | 0.448 |
| H12 | 2.378 | -0.430 | 0.366 |
| H13 | 1.582 | -1.191 | 1.770 |
| H14 | -0.493 | -1.367 | 0.316 |
| H15 | 0.860 | 0.382 | -1.806 |
| H16 | 0.878 | -1.393 | -1.783 |
| H17 | -1.335 | 0.139 | -2.978 |
| H18 | -1.593 | -1.417 | -2.171 |
| H19 | -2.517 | -0.054 | -0.287 |
| H20 | -1.484 | 1.308 | -0.774 |

Bonds of each atom but hydrogen, with their lengths:
N1: C2 1.457, H9 1.013, H10 1.011
C2: N1 1.457, C3 1.512, C5 1.513, H11 1.101
C3: C2 1.512, Cl4 1.792, H12 1.085, H13 1.087
Cl4: C3 1.792
C5: C2 1.513, C6 1.545, C8 1.548, H14 1.093
C6: C5 1.545, C7 1.545, H15 1.091, H16 1.088
C7: C6 1.545, C8 1.545, H17 1.087, H18 1.088
C8: C5 1.548, C7 1.545, H19 1.087, H20 1.091

SMILES: N[C@@H](CCl)C1CCC1

| atom | x (Å) | y (Å) | z (Å) |
| --- | --- | --- | --- |
| C1 | -1.348 | -1.322 | 1.612 |
| C2 | -0.965 | -0.549 | 0.361 |
| C3 | 0.512 | -0.624 | 0.025 |
| Br4 | 0.997 | -2.461 | -0.462 |
| C5 | 0.911 | 0.275 | -1.129 |
| C6 | 0.882 | 1.730 | -0.739 |
| O7 | 0.803 | 2.156 | 0.383 |
| O8 | 0.984 | 2.529 | -1.818 |
| H9 | -2.409 | -1.206 | 1.825 |
| H10 | -1.139 | -2.384 | 1.497 |
| H11 | -0.791 | -0.957 | 2.474 |
| H12 | -1.200 | 0.509 | 0.504 |
| H13 | -1.538 | -0.899 | -0.499 |
| H14 | 1.118 | -0.405 | 0.900 |
| H15 | 1.926 | 0.055 | -1.460 |
| H16 | 0.262 | 0.120 | -1.990 |
| H17 | 0.993 | 3.436 | -1.484 |

Bonds of each atom but hydrogen, with their lengths:
C1: C2 1.520, H9 1.088, H10 1.088, H11 1.089
C2: C1 1.520, C3 1.517, H12 1.093, H13 1.091
C3: C2 1.517, Br4 1.961, C5 1.516, H14 1.087
Br4: C3 1.961
C5: C3 1.516, C6 1.507, H15 1.090, H16 1.089
C6: C5 1.507, O7 1.203, O8 1.346
O7: C6 1.203
O8: C6 1.346, H17 0.967

Double bond: C6=O7

SMILES: CC[C@@H](Br)CC(=O)O

| atom | x (Å) | y (Å) | z (Å) |
| --- | --- | --- | --- |
| C1 | -3.340 | 0.691 | -0.687 |
| C2 | -2.561 | 0.415 | -1.562 |
| C3 | -1.597 | 0.097 | -2.608 |
| C4 | -0.146 | 0.226 | -2.181 |
| O5 | 0.733 | 0.548 | -2.934 |
| O6 | 0.030 | -0.110 | -0.897 |
| C7 | 1.400 | -0.054 | -0.400 |
| C8 | 1.724 | 1.367 | 0.008 |
| C9 | 1.527 | -1.086 | 0.709 |
| C10 | 0.909 | -0.775 | 2.071 |
| C11 | -0.611 | -0.723 | 2.139 |
| O12 | -1.167 | 0.487 | 1.658 |
| H13 | -4.009 | 0.932 | 0.102 |
| H14 | -1.736 | -0.935 | -2.939 |
| H15 | -1.732 | 0.737 | -3.476 |
| H16 | 2.038 | -0.354 | -1.230 |
| H17 | 1.007 | 1.724 | 0.745 |
| H18 | 1.703 | 2.020 | -0.861 |
| H19 | 2.722 | 1.404 | 0.442 |
| H20 | 2.599 | -1.239 | 0.851 |
| H21 | 1.129 | -2.032 | 0.334 |
| H22 | 1.238 | -1.561 | 2.755 |
| H23 | 1.301 | 0.163 | 2.467 |
| H24 | -0.916 | -0.793 | 3.182 |
| H25 | -1.041 | -1.582 | 1.611 |
| H26 | -1.205 | 0.436 | 0.698 |

Bonds of each atom but hydrogen, with their lengths:
C1: C2 1.204, H13 1.062
C2: C1 1.204, C3 1.458
C3: C2 1.458, C4 1.518, H14 1.093, H15 1.087
C4: C3 1.518, O5 1.201, O6 1.339
O5: C4 1.201
O6: C4 1.339, C7 1.458
C7: O6 1.458, C8 1.513, C9 1.520, H16 1.089
C8: C7 1.513, H17 1.088, H18 1.087, H19 1.089
C9: C7 1.520, C10 1.528, H20 1.092, H21 1.093
C10: C9 1.528, C11 1.522, H22 1.093, H23 1.091
C11: C10 1.522, O12 1.416, H24 1.089, H25 1.096
O12: C11 1.416, H26 0.962

Double bond: C4=O5
Triple bond: C1#C2

SMILES: C#CCC(=O)O[C@@H](C)CCCO

| atom | x (Å) | y (Å) | z (Å) |
| --- | --- | --- | --- |
| Cl1 | 2.859 | 0.403 | 2.157 |
| C2 | 1.677 | 1.581 | 1.461 |
| C3 | 0.419 | 0.927 | 1.050 |
| C4 | -0.797 | 1.051 | 1.666 |
| N5 | -1.735 | 0.309 | 0.991 |
| C6 | -1.136 | -0.315 | -0.079 |
| C7 | -1.675 | -1.159 | -1.048 |
| C8 | -0.813 | -1.644 | -2.016 |
| C9 | 0.551 | -1.303 | -2.018 |
| C10 | 1.080 | -0.465 | -1.055 |
| C11 | 0.226 | 0.049 | -0.070 |
| H12 | 2.193 | 2.037 | 0.621 |
| H13 | 1.509 | 2.328 | 2.230 |
| H14 | -1.066 | 1.618 | 2.540 |
| H15 | -2.704 | 0.244 | 1.234 |
| H16 | -2.722 | -1.427 | -1.046 |
| H17 | -1.195 | -2.302 | -2.783 |
| H18 | 1.195 | -1.711 | -2.785 |
| H19 | 2.133 | -0.218 | -1.053 |

Bonds of each atom but hydrogen, with their lengths:
Cl1: C2 1.808
C2: Cl1 1.808, C3 1.476, H12 1.086, H13 1.085
C3: C2 1.476, C4 1.369, C11 1.436
C4: C3 1.369, N5 1.373, H14 1.076
N5: C4 1.373, C6 1.376, H15 1.001
C6: N5 1.376, C7 1.393, C11 1.410
C7: C6 1.393, C8 1.384, H16 1.081
C8: C7 1.384, C9 1.406, H17 1.080
C9: C8 1.406, C10 1.382, H18 1.081
C10: C9 1.382, C11 1.401, H19 1.082
C11: C3 1.436, C6 1.410, C10 1.401

Aromatic bonds: C3:C4, C3:C11, C4:N5, N5:C6, C6:C7, C6:C11, C7:C8, C8:C9, C9:C10, C10:C11

SMILES: ClCc1c[nH]c2ccccc12

| atom | x (Å) | y (Å) | z (Å) |
| --- | --- | --- | --- |
| S1 | 1.806 | -3.538 | -0.816 |
| C2 | 1.230 | -2.328 | 0.300 |
| C3 | 0.611 | -1.174 | 0.000 |
| C4 | 0.184 | -0.250 | 1.026 |
| C5 | -0.444 | 0.933 | 0.834 |
| C6 | -0.801 | 1.487 | -0.451 |
| C7 | -1.415 | 2.659 | -0.651 |
| Cl8 | -1.889 | 3.720 | 0.624 |
| H9 | 1.396 | -2.927 | -1.933 |
| H10 | 1.423 | -2.594 | 1.333 |
| H11 | 0.431 | -0.927 | -1.038 |
| H12 | 0.394 | -0.546 | 2.047 |
| H13 | -0.701 | 1.521 | 1.703 |
| H14 | -0.564 | 0.929 | -1.348 |
| H15 | -1.662 | 3.035 | -1.630 |

Bonds of each atom but hydrogen, with their lengths:
S1: C2 1.744, H9 1.338
C2: S1 1.744, C3 1.343, H10 1.084
C3: C2 1.343, C4 1.445, H11 1.082
C4: C3 1.445, C5 1.353, H12 1.084
C5: C4 1.353, C6 1.444, H13 1.080
C6: C5 1.444, C7 1.338, H14 1.083
C7: C6 1.338, Cl8 1.725, H15 1.077
Cl8: C7 1.725

Double bonds: C2=C3, C4=C5, C6=C7

SMILES: S/C=C/C=C\C=C/Cl